Computed bond lengths and angles (gas phase, atoms numbered as in the SMILES, hydrogens last):

**O=C(O)[C@]12CCC[C@@H]1CC[C@@H]2Oc1ccccc1**

bond	length (Å)
O1=C2	1.205
C2-O3	1.348
C2-C4	1.522
C4-C5	1.529
C5-C6	1.554
C6-C7	1.561
C7-C8	1.521
C8-C9	1.523
C9-C10	1.552
C10-C11	1.546
C11-O12	1.416
O12-C13	1.364
C13:C14	1.391
C14:C15	1.395
C15:C16	1.386
C16:C17	1.394
C17:C18	1.385
C8-C4	1.531
C18:C13	1.396
C11-C4	1.541

angle	value (degrees)
O1-C2-O3	121.8
O1-C2-C4	126.5
O3-C2-C4	111.7
C2-C4-C5	110.5
C2-C4-C8	112.9
C2-C4-C11	107.2
C5-C4-C8	100.1
C5-C4-C11	125.5
C8-C4-C11	99.7
C4-C5-C6	102.2
C5-C6-C7	106.7
C6-C7-C8	102.6
C7-C8-C9	127.5
C7-C8-C4	103.9

**CC(C)(C)[C@H]1CCC[C@H]2CNCS[C@H]21**

bond	length (Å)
C1-C2	1.532
C2-C3	1.531
C2-C4	1.529
C2-C5	1.554
C5-C6	1.531
C6-C7	1.525
C7-C8	1.524
C8-C9	1.525
C9-C10	1.531
C10-N11	1.458
N11-C12	1.437
C12-S13	1.829
S13-C14	1.827
C14-C5	1.539
C14-C9	1.538

angle	value (degrees)
C1-C2-C3	108.0
C1-C2-C4	107.7
C1-C2-C5	108.0
C3-C2-C4	108.9
C3-C2-C5	113.5
C4-C2-C5	110.6
C2-C5-C6	113.9
C2-C5-C14	117.1
C6-C5-C14	110.0
C5-C6-C7	111.3
C6-C7-C8	111.3
C7-C8-C9	111.1
C8-C9-C10	112.8
C8-C9-C14	111.9

**CC(C)(C)[C@H]1CCC[C@H]2CNCS[C@@H]21**

bond	length (Å)
C1-C2	1.529
C2-C3	1.533
C2-C4	1.535
C2-C5	1.567
C5-C6	1.537
C6-C7	1.520
C7-C8	1.514
C8-C9	1.523
C9-C10	1.533
C10-N11	1.454
N11-C12	1.437
C12-S13	1.821
S13-C14	1.827
C14-C5	1.548
C14-C9	1.538

angle	value (degrees)
C1-C2-C3	109.6
C1-C2-C4	107.7
C1-C2-C5	111.7
C3-C2-C4	105.6
C3-C2-C5	111.3
C4-C2-C5	110.8
C2-C5-C6	111.6
C2-C5-C14	115.7
C6-C5-C14	108.1
C5-C6-C7	113.3
C6-C7-C8	110.5
C7-C8-C9	111.0
C8-C9-C10	108.0
C8-C9-C14	111.3

**C=C(C)[C@H]1C(=O)N[C@H]1N**

bond	length (Å)
C1=C2	1.335
C2-C3	1.499
C2-C4	1.497
C4-C5	1.537
C5=O6	1.203
C5-N7	1.368
N7-C8	1.475
C8-N9	1.429
C8-C4	1.567

angle	value (degrees)
C1-C2-C3	123.0
C1-C2-C4	121.8
C3-C2-C4	115.2
C2-C4-C5	118.4
C2-C4-C8	116.6
C5-C4-C8	85.7
C4-C5-O6	135.7
C4-C5-N7	91.7
O6-C5-N7	132.6
C5-N7-C8	95.8
N7-C8-N9	118.5
N7-C8-C4	86.7
N9-C8-C4	115.7

**NCc1cc(NN)c2cccc(S(=O)(=O)c3c[nH]cn3)c2c1**

bond	length (Å)
N1-C2	1.459
C2-C3	1.507
C3:C4	1.415
C4:C5	1.373
C5-N6	1.398
N6-N7	1.409
C5:C8	1.436
C8:C9	1.415
C9:C10	1.372
C10:C11	1.405
C11:C12	1.374
C12-S13	1.772
S13=O14	1.435
S13=O15	1.429
S13-C16	1.744
C16:C17	1.368
C17:N18	1.366
N18:C19	1.365
C19:N20	1.308
C12:C21	1.426
C21:C22	1.419
C22:C3	1.366
C21:C8	1.420
N20:C16	1.373

angle	value (degrees)
N1-C2-C3	112.5
C2-C3-C4	118.0
C2-C3-C22	121.7
C4-C3-C22	120.4
C3-C4-C5	121.0
C4-C5-N6	122.1
C4-C5-C8	119.6
N6-C5-C8	118.2
C5-N6-N7	119.4
C5-C8-C9	121.6
C5-C8-C21	118.8
C9-C8-C21	119.5
C8-C9-C10	121.3
C9-C10-C11	119.9

**CC[C@H]1C[C@@H]1[N+](=O)[O-]**

bond	length (Å)
C1-C2	1.522
C2-C3	1.505
C3-C4	1.493
C4-C5	1.502
C5-N6	1.462
N6=O7	1.223
N6-O8	1.222
C5-C3	1.502

angle	value (degrees)
C1-C2-C3	112.1
C2-C3-C4	121.6
C2-C3-C5	118.0
C4-C3-C5	60.2
C3-C4-C5	60.2
C4-C5-N6	117.5
C4-C5-C3	59.6
N6-C5-C3	117.5
C5-N6-O7	118.1
C5-N6-O8	116.7
O7-N6-O8	125.1